Geometry (calculated, gas phase, Å, at the energy minimum):

C=C[C@@H](O/C=C/C(C)C)OC(F)(F)F, C9H13F3O2:

Rotational constants (GHz): 0.916, 0.415, 0.334

27
C=C[C@@H](O/C=C/C(C)C)OC(F)(F)F C9H13F3O2
C 0.88 2.77 2.94
C 0.17 2.82 1.82
C 0.11 1.67 0.87
O -1.22 1.34 0.69
C -1.51 0.12 0.14
C -0.67 -0.78 -0.36
C -1.14 -2.10 -0.91
C -0.76 -2.23 -2.38
C -0.56 -3.25 -0.09
O 0.60 2.06 -0.44
C 1.92 1.97 -0.65
F 2.15 2.29 -1.91
F 2.64 2.77 0.13
F 2.39 0.73 -0.45
H 0.90 3.61 3.63
H 1.46 1.90 3.20
H -0.42 3.69 1.54
H 0.69 0.82 1.22
H -2.58 -0.04 0.16
H 0.39 -0.59 -0.41
H -2.23 -2.13 -0.82
H -1.20 -1.44 -2.97
H 0.32 -2.18 -2.50
H -1.09 -3.19 -2.78
H -0.90 -4.21 -0.49
H 0.53 -3.24 -0.14
H -0.85 -3.19 0.95

C=C[C@@H](O/C=C\C(F)(F)F)C(C)=O, C8H9F3O2:

Rotational constants (GHz): 1.374, 0.459, 0.409

22
C=C[C@@H](O/C=C\C(F)(F)F)C(C)=O C8H9F3O2
C 0.86 -1.51 2.20
C -0.22 -0.73 2.28
C -0.57 0.32 1.26
O 0.45 0.38 0.28
C 0.47 1.50 -0.47
C 1.14 1.58 -1.61
C 1.88 0.42 -2.19
F 2.84 -0.04 -1.38
F 2.46 0.76 -3.34
F 1.07 -0.62 -2.46
C -1.93 -0.05 0.65
C -1.92 -0.85 -0.61
O -2.93 0.29 1.23
H 1.57 -1.41 1.40
H 1.05 -2.25 2.96
H -0.93 -0.83 3.08
H -0.68 1.29 1.75
H -0.08 2.35 -0.08
H 1.17 2.50 -2.16
H -1.55 -0.23 -1.44
H -2.92 -1.19 -0.83
H -1.23 -1.68 -0.52

C=C[C@@H](O/C=C/C(F)(F)F)N(C)C, C8H12F3NO:

Rotational constants (GHz): 1.503, 0.372, 0.336

25
C=C[C@@H](O/C=C/C(F)(F)F)N(C)C C8H12F3NO
C -2.29 0.26 -0.89
C -1.12 -0.08 -1.41
C 0.12 -0.39 -0.63
O -0.10 -0.27 0.80
C 0.01 0.94 1.36
C 0.11 2.12 0.75
C 0.26 3.37 1.53
F -0.72 4.25 1.25
F 1.41 4.00 1.26
F 0.23 3.17 2.85
N 0.63 -1.68 -0.94
C -0.28 -2.78 -0.60
C 1.95 -1.91 -0.39
H -3.14 0.48 -1.52
H -2.43 0.34 0.18
H -1.00 -0.16 -2.49
H 0.91 0.33 -0.89
H 0.00 0.87 2.44
H 0.07 2.25 -0.32
H 0.12 -3.70 -1.02
H -1.26 -2.59 -1.03
H -0.39 -2.91 0.48
H 2.36 -2.83 -0.81
H 2.61 -1.09 -0.67
H 1.95 -2.00 0.70

C=C[C@@H](O/C=C\C(F)(F)F)N(C)C, C8H12F3NO:

Rotational constants (GHz): 1.287, 0.463, 0.414

25
C=C[C@@H](O/C=C\C(F)(F)F)N(C)C C8H12F3NO
C -0.29 -1.32 -2.19
C 0.87 -1.12 -1.58
C 1.07 -0.19 -0.42
O -0.19 0.44 -0.05
C -0.50 1.56 -0.71
C -1.70 2.14 -0.61
C -2.81 1.55 0.19
F -3.19 0.34 -0.27
F -3.89 2.34 0.15
F -2.49 1.38 1.48
N 1.64 -0.84 0.71
C 2.02 0.09 1.76
C 0.83 -1.93 1.24
H -0.35 -2.00 -3.03
H -1.20 -0.84 -1.86
H 1.77 -1.62 -1.91
H 1.75 0.62 -0.70
H 0.28 2.00 -1.32
H -1.90 3.06 -1.13
H 2.61 -0.44 2.51
H 1.15 0.55 2.25
H 2.64 0.88 1.33
H -0.10 -1.56 1.70
H 1.41 -2.46 2.00
H 0.57 -2.62 0.45

C=C[C@@H](O/C=C/C(F)(F)F)OC(C)=O, C8H9F3O3:

Rotational constants (GHz): 0.985, 0.389, 0.325

23
C=C[C@@H](O/C=C/C(F)(F)F)OC(C)=O C8H9F3O3
C 1.09 1.92 2.73
C -0.02 1.38 2.25
C -0.00 0.45 1.08
O -0.72 -0.70 1.44
C -0.60 -1.79 0.64
C 0.16 -1.91 -0.45
C 0.19 -3.19 -1.20
F -0.18 -3.03 -2.48
F -0.60 -4.13 -0.67
F 1.43 -3.71 -1.24
O -0.70 1.05 -0.01
C 0.03 1.40 -1.10
C -0.84 2.05 -2.13
O 1.22 1.22 -1.20
H 1.07 2.60 3.56
H 2.06 1.69 2.30
H -1.00 1.60 2.66
H 1.01 0.21 0.78
H -1.21 -2.60 1.00
H 0.79 -1.13 -0.85
H -0.29 2.15 -3.06
H -1.15 3.03 -1.77
H -1.74 1.45 -2.28

C=C[C@@H](O/C=C\C(F)(F)F)OC(C)=O, C8H9F3O3:

Rotational constants (GHz): 1.049, 0.394, 0.327

23
C=C[C@@H](O/C=C\C(F)(F)F)OC(C)=O C8H9F3O3
C -1.19 -0.75 -2.59
C -1.51 0.25 -1.78
C -0.98 0.38 -0.39
O 0.04 -0.55 -0.16
C -0.01 -1.26 0.99
C 0.82 -2.28 1.21
C 1.84 -2.73 0.22
F 1.30 -3.03 -0.97
F 2.46 -3.83 0.66
F 2.78 -1.81 -0.01
O -0.45 1.70 -0.28
C -0.28 2.16 0.99
C 0.34 3.52 0.98
O -0.60 1.53 1.96
H -0.50 -1.53 -2.29
H -1.62 -0.81 -3.58
H -2.19 1.03 -2.08
H -1.76 0.26 0.37
H -0.74 -0.94 1.72
H 0.77 -2.82 2.14
H 0.37 3.91 1.99
H 1.35 3.44 0.58
H -0.22 4.18 0.32